Computed electron affinities of radicals (isolated molecules, 298.15 K, machine-learned potential, ±0.5 kcal/mol)

radical	anion	electron affinity (kcal/mol)
C[C](CC1CC1)C(C)=O	CC(=O)[C-](C)CC1CC1	33.9
C[C](CCN)C(C)=O	CC(=O)[C-](C)CCN	36.6
C[C](CS)C(C)=O	CC(=O)[C-](C)CS	41.7
C[C](CC(C)=O)C(C)=O	CC(=O)C[C-](C)C(C)=O	44.7
[CH2]C(=O)C(C)CC1CC1	[CH2-]C(=O)C(C)CC1CC1	45.0
C[C](CF)C(C)=O	CC(=O)[C-](C)CF	45.3
[CH2]C(=O)C(C)CCN	[CH2-]C(=O)C(C)CCN	46.9
[CH2]C(=O)CC(C)C(C)=O	[CH2-]C(=O)CC(C)C(C)=O	47.9
[CH2]C(=O)C(C)CC(C)=O	[CH2-]C(=O)C(C)CC(C)=O	48.8
[CH2]C(=O)C(C)CF	[CH2-]C(=O)C(C)CF	49.5
[CH2]C(=O)C(C)CS	[CH2-]C(=O)C(C)CS	50.0
CC(=O)[CH]C(C)C(C)=O	CC(=O)[CH-]C(C)C(C)=O	51.1
C[C](C[N+](=O)[O-])C(C)=O	CC(=O)[C-](C)C[N+](=O)[O-]	51.9
CC(=O)C(C)C[S]	CC(=O)C(C)C[S-]	54.2
[CH2]C(=O)C(C)C[N+](=O)[O-]	[CH2-]C(=O)C(C)C[N+](=O)[O-]	55.7